# Electron affinities of radicals (calculated, isolated molecules, 298.15 K, machine-learned potential, ±2 kJ/mol)

radical: anion; electron affinity (kJ/mol)
O=C(O)N1CCC[N]C1: O=C(O)N1CCC[N-]C1; 141
[O]C(=O)N1CCCNC1: O=C([O-])N1CCCNC1; 333